## Computed conformers (gas phase, atoms numbered as in the SMILES, hydrogens last, machine-learned potential, ±0.4 kJ/mol)

### C=C[C@H](CC#N)S/C=C\C#N

conformer: shape | relative energy (kJ/mol)
1: C1-C2-C3-C4 -121°; C2-C3-C4-C5 64°; C2-C3-S7-C8 -59°; C3-S7-C8-C9 -174° | 0.0
2: C1-C2-C3-C4 5°; C2-C3-C4-C5 -66°; C2-C3-S7-C8 52°; C3-S7-C8-C9 172° | 1.2
3: C1-C2-C3-C4 8°; C2-C3-C4-C5 64°; C2-C3-S7-C8 58°; C3-S7-C8-C9 165° | 1.5
4: C1-C2-C3-C4 -122°; C2-C3-C4-C5 -55°; C2-C3-S7-C8 -60°; C3-S7-C8-C9 -169° | 2.6
5: C1-C2-C3-C4 9°; C2-C3-C4-C5 172°; C2-C3-S7-C8 -152°; C3-S7-C8-C9 -178° | 3.8

### C=C[C@H]1CNCCC[C@H]1S(C)(=O)=O

1: C1-C2-C3-C4 121°; C8-C9-S10-C11 53° | 0.0
2: C1-C2-C3-C4 118°; C8-C9-S10-C11 56° | 0.5
3: C1-C2-C3-C4 -2°; C8-C9-S10-C11 -73° | 2.0
4: C1-C2-C3-C4 133°; C8-C9-S10-C11 -76° | 4.3
5: C1-C2-C3-C4 -32°; C8-C9-S10-C11 47° | 4.6

### c1nnoc1CC[C@]12COC[C@H]1CC[C@H]1CCNCC[C@@H]12

1: O4-C5-C6-C7 -66°; C5-C6-C7-C8 176°; C6-C7-C8-C9 55° | 0.0
2: O4-C5-C6-C7 157°; C5-C6-C7-C8 -81°; C6-C7-C8-C9 38°; C7 on C8 axial; C9 on C8 equatorial; C11 on C12 axial; C16 on C15 equatorial; C20 on C21 equatorial | 0.0
3: O4-C5-C6-C7 -61°; C5-C6-C7-C8 180°; C6-C7-C8-C9 57° | 1.7
4: O4-C5-C6-C7 -57°; C5-C6-C7-C8 -66°; C6-C7-C8-C9 80°; C7 on C8 axial; C9 on C8 equatorial; C11 on C12 axial; C16 on C15 equatorial; C20 on C21 equatorial | 2.3
5: O4-C5-C6-C7 -128°; C5-C6-C7-C8 83°; C6-C7-C8-C9 61° | 7.7

### c1nnoc1CC[C@]12COC[C@H]1CC[C@@H]1CCNCC[C@H]12

1: O4-C5-C6-C7 69°; C5-C6-C7-C8 -173°; C6-C7-C8-C9 178°; C7 on C8 equatorial; C9 on C8 axial; C11 on C12 equatorial; C16 on C15 equatorial; C20 on C21 equatorial | 0.0
2: O4-C5-C6-C7 47°; C5-C6-C7-C8 85°; C6-C7-C8-C9 177°; C7 on C8 equatorial; C9 on C8 axial; C11 on C12 equatorial; C16 on C15 equatorial; C20 on C21 equatorial | 0.1
3: O4-C5-C6-C7 52°; C5-C6-C7-C8 88°; C6-C7-C8-C9 -180°; C7 on C8 equatorial; C9 on C8 axial; C11 on C12 equatorial; C16 on C15 equatorial; C20 on C21 equatorial | 1.4
4: O4-C5-C6-C7 -66°; C5-C6-C7-C8 177°; C6-C7-C8-C9 50° | 1.7
5: O4-C5-C6-C7 -65°; C5-C6-C7-C8 -173°; C6-C7-C8-C9 -177° | 1.9

### O=C(OCC1CC1)[C@H](O)c1ccccc1

1: O1-C2-O3-C4 11°; C2-O3-C4-C5 91°; O3-C4-C5-C6 -84°; O1-C2-C8-O9 13°; C2-C8-O9-H24 -8°; hydrogen bond O9-H···O1 2.04 Å | 0.0
2: O1-C2-O3-C4 5°; C2-O3-C4-C5 169°; O3-C4-C5-C6 -78°; O1-C2-C8-O9 12°; C2-C8-O9-H24 -9°; hydrogen bond O9-H···O1 2.04 Å | 1.4
3: O1-C2-O3-C4 3°; C2-O3-C4-C5 178°; O3-C4-C5-C6 82°; O1-C2-C8-O9 10°; C2-C8-O9-H24 -7°; hydrogen bond O9-H···O1 2.03 Å | 1.9

### C=CC[C@H]1N[C@H]1[S@](C)=O

1: C1-C2-C3-C4 -118°; C2-C3-C4-N5 -151°; N5-C6-S7-C8 -78° | 0.0
2: C1-C2-C3-C4 119°; C2-C3-C4-N5 80°; N5-C6-S7-C8 -78° | 1.8
3: C1-C2-C3-C4 12°; C2-C3-C4-N5 -152°; N5-C6-S7-C8 -71° | 2.6